Relaxed molecules: calculated positions (Å); atoms in no particular order

18
C7H8N2O
H -0.361 1.532 -3.311
H -0.728 -1.978 2.948
H 1.668 -1.489 3.534
H -0.308 1.832 -0.683
C -0.680 0.816 -0.538
N 1.244 0.532 0.884
C -0.420 0.024 -1.811
N -0.756 -0.680 1.353
C -0.945 0.641 -3.080
H -0.862 -0.069 -3.897
C -0.026 0.189 0.649
H -1.981 0.954 -2.956
H 2.864 0.203 2.106
C 1.836 -0.072 1.913
O 0.174 -1.029 -1.800
C -0.140 -1.271 2.377
C 1.180 -1.003 2.704
H -1.759 0.866 -0.389

Bonds of each atom but hydrogen, with their lengths:
C5: H4 1.092, C7 1.522, C11 1.493, H18 1.090
N6: C11 1.336, C14 1.332
C7: C5 1.522, C9 1.506, O15 1.209
N8: C11 1.336, C16 1.333
C9: H1 1.090, C7 1.506, H10 1.086, H12 1.089
C11: C5 1.493, N6 1.336, N8 1.336
C14: N6 1.332, H13 1.082, C17 1.387
O15: C7 1.209
C16: H2 1.082, N8 1.333, C17 1.386
C17: H3 1.079, C14 1.387, C16 1.386

Double bond: C7=O15
Aromatic bonds: N6:C11, N6:C14, N8:C11, N8:C16, C14:C17, C16:C17

SMILES: CC(=O)Cc1ncccn1

Atoms in the order of the SMILES: C9, C7, O15, C5, C11, N6, C14, C17, C16, N8

---

20
C8H10O2
H 0.790 1.442 -0.429
C -0.842 -0.745 -2.097
C 2.211 -1.434 -0.297
H 1.654 -1.910 -1.093
C -0.067 1.526 1.868
C -1.032 1.532 3.015
C 0.530 0.423 -0.136
H -0.844 2.397 3.639
C 1.785 -0.304 0.259
H 3.128 -1.900 0.032
H -0.903 0.620 3.596
H -2.594 -1.631 -2.847
O -0.348 0.522 1.015
O 0.844 2.300 1.716
H -1.680 -0.692 -4.028
C -1.592 -1.370 -3.181
H -2.053 1.544 2.641
H 2.347 0.177 1.048
H -1.099 -2.278 -3.520
C -0.231 -0.220 -1.200

Bonds of each atom but hydrogen, with their lengths:
C2: C16 1.459, C20 1.206
C3: H4 1.082, C9 1.329, H10 1.080
C5: C6 1.499, O13 1.347, O14 1.205
C6: C5 1.499, H8 1.083, H11 1.089, H17 1.087
C7: H1 1.092, C9 1.503, O13 1.451, C20 1.458
C9: C3 1.329, C7 1.503, H18 1.082
O13: C5 1.347, C7 1.451
O14: C5 1.205
C16: C2 1.459, H12 1.088, H15 1.089, H19 1.087
C20: C2 1.206, C7 1.458

Double bonds: C3=C9, C5=O14
Triple bond: C2#C20

SMILES: C=C[C@@H](C#CC)OC(C)=O

Atoms in the order of the SMILES: C3, C9, C7, C20, C2, C16, O13, C5, C6, O14

---

22
C8H12O2
C -0.415 0.926 -2.891
H 0.869 -2.657 -1.198
H -1.261 1.631 0.485
H 0.208 1.758 3.607
C 0.298 0.062 -1.897
H 0.544 -0.051 3.794
H -1.311 0.425 -3.250
C 0.058 0.604 1.841
H 0.475 -3.228 0.430
H 0.518 -1.498 1.999
H -0.325 2.683 1.558
C -0.036 -1.196 0.055
O 1.464 -0.218 -1.911
H -0.725 1.848 -2.401
C -0.294 1.772 0.965
C 0.187 -0.746 1.294
H 0.448 1.903 0.177
C 0.281 0.780 3.153
C 0.137 -2.606 -0.394
H 0.252 1.154 -3.715
O -0.562 -0.353 -0.932
H -0.810 -2.998 -0.768

Bonds of each atom but hydrogen, with their lengths:
C1: C5 1.498, H7 1.088, H14 1.089, H20 1.084
C5: C1 1.498, O13 1.199, O21 1.358
C8: C15 1.502, C16 1.462, C18 1.342
C12: C16 1.337, C19 1.490, O21 1.401
O13: C5 1.199
C15: H3 1.089, C8 1.502, H11 1.087, H17 1.090
C16: C8 1.462, H10 1.083, C12 1.337
C18: H4 1.081, H6 1.082, C8 1.342
C19: H2 1.089, H9 1.086, C12 1.490, H22 1.091
O21: C5 1.358, C12 1.401

Double bonds: C5=O13, C8=C18, C12=C16

SMILES: C=C(C)/C=C(/C)OC(C)=O

Atoms in the order of the SMILES: C18, C8, C15, C16, C12, C19, O21, C5, C1, O13